## Conformers (calculated, gas phase, atoms numbered as in the SMILES, hydrogens last, ±0.4 kJ/mol)

### C#C[C@@H]1C=CCCC1

conformer	shape	energy above the lowest (kJ/mol)
1	differs in other angles	0.0
2	differs in other angles	0.4

### C#C[C@@H]1C=CCC[C@@H]1Br

conformer	shape	energy above the lowest (kJ/mol)
1	differs in other angles	0.0
2	differs in other angles	1.5

### C#C[C@@H]1C=CCC[C@@H]1C#CC

conformer	shape	energy above the lowest (kJ/mol)
1	differs in other angles	0.0
2	differs in other angles	1.4

### C#C[C@@H]1C=CCC[C@@H]1C(C)(C)C

conformer	shape	energy above the lowest (kJ/mol)
1	C7-C8-C9-C10 75°	0.0
2	C7-C8-C9-C10 35°	18.4